**Deprotonation enthalpy by substituent (computed, gas phase, 298.15 K, from a machine-learned potential, ±0.02 eV)**

{"substituent": "acetoxy", "molecule": "CC(=O)Oc1cc(F)n[nH]1", "product": "CC(=O)Oc1cc(F)n[n-]1", "deprotonation_enthalpy_ev": 14.618}
{"substituent": "vinyl", "molecule": "C=Cc1cc(F)n[nH]1", "product": "C=Cc1cc(F)n[n-]1", "deprotonation_enthalpy_ev": 14.862}
{"substituent": "benzyl", "molecule": "Fc1cc(Cc2ccccc2)[nH]n1", "product": "Fc1cc(Cc2ccccc2)[n-]n1", "deprotonation_enthalpy_ev": 14.955}
{"substituent": "aminomethyl", "molecule": "NCc1cc(F)n[nH]1", "product": "NCc1cc(F)n[n-]1", "deprotonation_enthalpy_ev": 15.016}
{"substituent": "dimethylamino", "molecule": "CN(C)c1cc(F)n[nH]1", "product": "CN(C)c1cc(F)n[n-]1", "deprotonation_enthalpy_ev": 15.038}